**Reaction energies, computed (isolated molecules, 298.15 K, from a machine-learned potential, ±0.03 eV)**

| reaction | type | heat of reaction (eV) | Gibbs energy of reaction (eV) | log10 K |
| --- | --- | --- | --- | --- |
| C=Cc1ccc(Cl)c(C=O)c1C(C)(C)C + Cl → C=Cc1cccc(C=O)c1C(C)(C)C + ClCl | reverse of the chlorination of the aromatic ring | 1.166 | 1.154 | -19.5 |
| C=Cc1cccc(C(O)O)c1C(C)(C)C → C=Cc1cccc(C=O)c1C(C)(C)C + O | reverse of the hydration of the carbonyl group | 0.080 | -0.443 | 7.5 |
| CC(O)c1cccc(C=O)c1C(C)(C)C → C=Cc1cccc(C=O)c1C(C)(C)C + O | reverse of the addition of water to the C=C bond | 0.356 | -0.137 | 2.3 |
| CC(C)(C)c1c(C=O)cccc1CCBr → C=Cc1cccc(C=O)c1C(C)(C)C + Br | reverse of the addition of hydrogen bromide to the C=C bond | 0.612 | 0.132 | -2.2 |
| C=Cc1c([N+](=O)[O-])ccc(C=O)c1C(C)(C)C + O → C=Cc1cccc(C=O)c1C(C)(C)C + O[N+](=O)[O-] | reverse of the nitration of the aromatic ring with nitric acid | 1.116 | 1.054 | -17.8 |
| C=Cc1cccc(C(=O)O)c1C(C)(C)C + O → C=Cc1cccc(C=O)c1C(C)(C)C + OO | reverse of the oxidation of the C(=O)-H group with hydrogen peroxide | 3.779 | 3.718 | -62.8 |
| CC(Cl)c1cccc(C=O)c1C(C)(C)C → C=Cc1cccc(C=O)c1C(C)(C)C + Cl | reverse of the addition of hydrogen chloride to the C=C bond | 0.566 | 0.091 | -1.5 |
| CCc1cccc(C=O)c1C(C)(C)C → C=Cc1cccc(C=O)c1C(C)(C)C + [H][H] | reverse of the hydrogenation of the C=C bond | 1.172 | 0.788 | -13.3 |